## Deprotonation enthalpies of FC(F)(F)CN=CCS (computed, gas phase, 298.15 K, machine-learned potential, ±2 kJ/mol)

| ion formed | atom | deprotonation enthalpy (kJ/mol) |
| --- | --- | --- |
| FC(F)(F)CN=CC[S-] | S | 1428.3 |